## Geometry (calculated, gas phase, Å, at the energy minimum)

### C=CC[C@H]1C[C@H]1/C=C\c1ccc(OC)cc1, C15H18O

34
C=CC[C@H]1C[C@H]1/C=C\c1ccc(OC)cc1 C15H18O
C -2.274 0.947 2.664
C -2.915 -2.249 -0.786
H -1.652 1.362 3.444
H 1.082 2.090 -2.505
C -3.299 -1.019 1.493
H 5.402 2.022 -0.872
H 6.453 0.635 -0.514
C -1.757 -1.294 -0.621
H -3.808 -0.253 0.907
C 3.215 0.539 -0.392
H -2.726 1.638 1.965
C 0.925 0.082 0.205
H -0.773 -1.695 -0.823
H -3.849 -1.817 -1.121
C -1.940 0.121 -1.002
H -1.879 -2.644 1.110
H -2.711 -3.241 -1.159
H 5.395 0.598 -1.941
C 2.780 1.324 -1.456
C 5.487 0.935 -0.907
H -1.992 -1.032 3.270
C -2.452 -1.885 0.590
C -0.968 1.033 -1.152
C 1.413 1.476 -1.678
H 2.636 -0.654 1.281
O 4.521 0.318 -0.080
H 3.481 1.820 -2.108
H -1.250 2.007 -1.536
C 0.463 0.848 -0.875
H -4.073 -1.639 1.953
C 2.279 -0.072 0.444
H -2.953 0.432 -1.234
C -2.472 -0.366 2.559
H 0.211 -0.369 0.880

Rotational constants (GHz): 1.057, 0.242, 0.229

### C=CC[C@H]1C[C@@H]1/C=C/c1ccc(OC)cc1, C15H18O

34
C=CC[C@H]1C[C@@H]1/C=C/c1ccc(OC)cc1 C15H18O
H -2.853 -1.055 0.258
H -1.600 -3.751 -0.605
C -0.748 -1.156 -0.246
C -1.842 -0.753 3.458
H 3.997 4.572 -1.445
C 0.643 0.787 -1.008
H -1.446 0.796 -0.442
H 0.090 -1.842 -0.324
C 4.175 4.085 -2.405
C 1.821 2.853 -1.550
H -0.990 -3.026 1.694
C -3.042 -2.706 2.409
H -4.013 -2.530 1.934
C 1.812 0.081 -1.331
C 0.677 2.174 -1.132
H -3.127 -3.682 2.895
O 4.138 2.677 -2.279
H 3.851 0.191 -1.998
H -3.359 -3.438 -0.250
C 2.953 0.736 -1.747
H 3.440 4.436 -3.131
H -1.109 -0.708 2.664
H -0.211 2.745 -0.893
H 1.828 -0.999 -1.265
C -2.010 -1.734 0.235
C -1.980 -2.757 1.347
H 1.799 3.929 -1.628
H -3.536 -1.651 4.277
C -0.589 0.139 -0.550
C -2.821 -1.656 3.460
H -1.757 -0.028 4.255
C -2.329 -3.186 -0.044
C 2.966 2.130 -1.858
H 5.173 4.328 -2.755

Rotational constants (GHz): 1.475, 0.173, 0.164

### C=CC[C@H]1C[C@@H]1/C=C\c1ccc(OC)cc1, C15H18O

34
C=CC[C@H]1C[C@@H]1/C=C\c1ccc(OC)cc1 C15H18O
H -1.750 2.774 -1.877
H 3.266 0.858 0.470
C -0.798 2.375 1.979
H -2.843 2.986 2.089
H -0.190 0.236 -0.688
C 2.613 -1.626 -0.398
C -1.503 2.644 -0.833
C 1.511 1.357 1.457
H 0.423 2.171 3.823
C 2.217 0.612 0.592
H 3.607 -1.597 0.029
C 0.078 -1.710 -1.521
H -1.041 1.086 3.766
H -2.616 1.275 1.848
C 2.222 -2.734 -1.126
C 0.945 -2.784 -1.689
H -3.491 2.403 -0.252
C -2.457 2.439 0.075
C 0.486 -0.602 -0.779
H 2.027 2.180 1.943
H -0.457 2.687 -0.561
H -0.905 -1.709 -1.966
C -0.326 1.682 3.218
H -0.761 -3.168 -3.715
C -0.628 -3.973 -2.990
O 0.650 -3.913 -2.389
C -2.232 2.256 1.548
H -1.420 -3.918 -2.241
C 0.110 1.170 1.863
H -0.676 -4.930 -3.498
H 2.889 -3.571 -1.277
C 1.748 -0.542 -0.191
H -0.370 0.261 1.529
H -0.328 3.326 1.761

Rotational constants (GHz): 0.855, 0.273, 0.228

### C=CC/C=C/[C@H]1C[C@@H]1C(=C)C, C11H16

27
C=CC/C=C/[C@H]1C[C@@H]1C(=C)C C11H16
H 0.951 -0.730 -0.669
H -3.675 -1.506 -0.453
H 2.172 -2.071 0.546
H -3.610 0.463 -4.095
H 2.848 0.728 3.472
C 2.510 -0.278 1.611
H 2.274 1.354 -0.588
C -3.235 -0.555 -0.768
H -4.898 -0.256 -2.183
H 0.813 2.282 0.001
C 0.533 0.073 -0.077
C -3.118 0.209 -3.167
H -1.306 -1.458 -1.351
C -3.818 -0.189 -2.106
C 1.285 0.441 1.173
H 3.677 1.449 2.104
C -1.743 -0.662 -0.756
C -0.936 0.162 -0.085
C 2.820 -1.511 1.204
H 4.286 -0.059 2.809
C 1.349 1.345 -0.030
H -3.555 0.182 -0.027
H 3.733 -1.989 1.530
H -2.041 0.298 -3.131
H -1.374 0.967 0.501
C 3.387 0.497 2.551
H 0.671 0.814 1.986

Rotational constants (GHz): 3.249, 0.375, 0.366

### C=CC/C=C/[C@H]1C[C@@H]1C(F)F, C9H12F2

23
C=CC/C=C/[C@H]1C[C@@H]1C(F)F C9H12F2
H -3.049 -0.751 -0.709
C -1.359 0.673 -0.696
C 3.768 -1.992 0.557
F -2.953 2.861 1.013
C -2.077 0.726 0.628
C -2.121 -0.523 -0.208
H -3.953 1.248 1.587
C 2.982 -0.917 0.543
H 2.701 -0.449 1.480
C 0.918 -0.362 -0.722
H -1.460 0.702 1.515
H 4.061 -2.484 -0.361
H 2.826 -0.813 -1.572
F -4.034 1.558 -0.371
C -3.299 1.564 0.775
H 4.139 -2.406 1.484
H 0.570 1.696 -0.712
H 0.482 -1.356 -0.732
H -1.567 -1.373 0.158
C 0.121 0.707 -0.711
H -1.842 1.236 -1.483
H 2.727 0.751 -0.765
C 2.418 -0.295 -0.701

Rotational constants (GHz): 3.005, 0.365, 0.356

### C=CC/C=C\[C@H]1C[C@H]1C(F)F, C9H12F2

23
C=CC/C=C\[C@H]1C[C@H]1C(F)F C9H12F2
H 2.892 -0.331 1.523
H 2.337 -1.065 -0.825
C -1.448 -1.067 -1.166
C 0.896 -1.091 0.877
C 1.512 1.331 1.509
H 0.572 1.640 1.054
H -2.227 -1.787 -1.434
F 2.461 2.252 1.183
C -1.611 0.146 -2.040
C 1.946 -0.028 1.097
C -1.659 1.406 -1.610
H -2.528 -0.541 0.675
H 1.044 0.218 -0.906
H 1.226 -2.083 1.159
C -1.539 -0.784 0.301
C -0.532 -0.803 1.179
F 1.364 1.395 2.864
H -0.761 -0.607 2.221
H -1.685 -0.049 -3.104
C 1.606 -0.475 -0.295
H -0.500 -1.552 -1.404
H -1.594 1.646 -0.557
H -1.772 2.228 -2.302

Rotational constants (GHz): 1.683, 0.638, 0.584